# Computed electron affinities of radicals (gas phase, 298.15 K, ±1.9 kJ/mol)

radical: anion | electron affinity (kJ/mol)
- CC([CH]C(=O)O)CF: CC([CH-]C(=O)O)CF | 197.9
- CC(CF)CC([O])=O: CC(CF)CC(=O)[O-] | 346.5